## Reaction enthalpies from bond strengths, calculated (isolated molecules, 298.15 K, bond dissociation enthalpies in kJ/mol, ±2 kJ/mol)

COC(=O)CC(C)O + chloromethane, CCl → CCOC(=O)CC(C)O + hydrogen chloride, Cl; broken C-H in COC(=O)CC(C)O 417.1, C-Cl in chloromethane, CCl 349.7; formed C-C in CCOC(=O)CC(C)O 379.2, H-Cl in hydrogen chloride, Cl 431.1; ΔH 766.8 - 810.3 = -43.5 kJ/mol

COC(=O)CC(O)C(C)=O + hydrogen bromide, Br → COC(=O)CBr + CC(=O)CO; broken C-C in COC(=O)CC(O)C(C)=O 287.3, Br-H in hydrogen bromide, Br 364.7; formed C-Br in COC(=O)CBr 262.8, C-H in CC(=O)CO 338.4; ΔH 652.0 - 601.2 = 50.8 kJ/mol